Conformers of N#Cc1ccc(C/C=C/S)cc1, calculated (gas phase, atoms numbered as in the SMILES, hydrogens last, ±0.004 eV)

conformer	shape	ΔE (eV)
1	C5-C6-C7-C8 -131°; C6-C7-C8-C9 -117°; C8-C9-S10-H19 0°	0.000
2	C5-C6-C7-C8 -89°; C6-C7-C8-C9 0°; C8-C9-S10-H19 0°	0.003
3	C5-C6-C7-C8 -89°; C6-C7-C8-C9 0°; C8-C9-S10-H19 179°	0.008
4	C5-C6-C7-C8 -136°; C6-C7-C8-C9 -115°; C8-C9-S10-H19 156°	0.010